## Conformers (computed, gas phase, atoms numbered as in the SMILES, hydrogens last, ±0.004 eV)

### CC(=O)NC[C@@](N)(O)C1CCC1

conformer: shape | energy above the lowest (eV)
1: C1-C2-N4-C5 178°; C2-N4-C5-C6 74°; N4-C5-C6-N7 166°; C5-C6-N7-H19 -176°; C5-C6-O8-H21 23°; hydrogen bond O8-H···O3 1.82 Å | 0.000
2: C1-C2-N4-C5 -171°; C2-N4-C5-C6 -79°; N4-C5-C6-N7 -47°; C5-C6-N7-H19 61°; C5-C6-O8-H21 -27°; hydrogen bond O8-H···O3 1.86 Å | 0.015
3: C1-C2-N4-C5 -173°; C2-N4-C5-C6 -144°; N4-C5-C6-N7 -57°; C5-C6-N7-H19 -73°; C5-C6-O8-H21 -46° | 0.083
4: C1-C2-N4-C5 -178°; C2-N4-C5-C6 105°; N4-C5-C6-N7 -58°; C5-C6-N7-H19 39°; C5-C6-O8-H21 -155° | 0.094
5: C1-C2-N4-C5 -178°; C2-N4-C5-C6 106°; N4-C5-C6-N7 -54°; C5-C6-N7-H19 39°; C5-C6-O8-H21 -161° | 0.103

### CC(=O)NC[C@@](N)(O)F

1: C1-C2-N4-C5 177°; C2-N4-C5-C6 72°; N4-C5-C6-N7 165°; C5-C6-N7-H16 -80°; C5-C6-O8-H18 23°; hydrogen bond O8-H···O3 1.78 Å | 0.000
2: C1-C2-N4-C5 180°; C2-N4-C5-C6 -80°; N4-C5-C6-N7 -68°; C5-C6-N7-H16 -80°; C5-C6-O8-H18 18°; hydrogen bond O8-H···O3 1.90 Å | 0.003
3: C1-C2-N4-C5 -180°; C2-N4-C5-C6 -91°; N4-C5-C6-N7 56°; C5-C6-N7-H16 -82°; C5-C6-O8-H18 -162° | 0.089
4: C1-C2-N4-C5 177°; C2-N4-C5-C6 98°; N4-C5-C6-N7 -60°; C5-C6-N7-H16 53°; C5-C6-O8-H18 -167° | 0.105
5: C1-C2-N4-C5 179°; C2-N4-C5-C6 96°; N4-C5-C6-N7 -60°; C5-C6-N7-H16 54°; C5-C6-O8-H18 -168° | 0.108